Computed isomers (isolated molecules, 298.15 K)

C9H7FN2O2 (±0.03 eV)

isomer,relative enthalpy (eV)
O=C1NC(=O)[C@@H](c2ccc(F)cc2)N1,0.000
CC(=O)Oc1nc2ccc(F)cc2[nH]1,0.592
COC(=O)c1ccc2nc(F)[nH]c2c1,0.629
CC(=O)Oc1ccc2nc(F)[nH]c2c1,0.708
COC(=O)c1nc2ccc(F)cc2[nH]1,0.730
N#CCN(C(=O)O)c1ccc(F)cc1,1.031
N#CN[C@@H](C(=O)O)c1ccc(F)cc1,1.326
O=[N+]([O-])/C=C/C=N/c1ccc(F)cc1,4.976

C8H17NO2S (±0.01 eV)

isomer,relative enthalpy (eV)
CC(C)(C)C/C=N/CS(C)(=O)=O,0.000
CC(C)(C)C/C=N\CS(C)(=O)=O,0.160

C14H25BrN2Si (±0.012 eV)

isomer,relative enthalpy (eV)
C[Si](C)(C)[C@@]1(CCCc2ccc[nH]2)CN[C@H](Br)C1,0.000
C[Si](C)(C)[C@@]1(CCCc2ccc[nH]2)CN[C@@H](Br)C1,0.012

C17H29N3O2SSi (±0.015 eV)

isomer,relative enthalpy (eV)
CC[Si](C)(C)[C@@H]1Oc2ncnnc2C[C@H]1[C@H](CO)C[C@@H](C)[C@@H]1CS1,0.000
CC[Si](C)(C)[C@@H]1Oc2ncnnc2C[C@@H]1[C@H](CO)C[C@H](C)[C@@H]1CS1,0.025
CC[Si](C)(C)[C@@H]1Oc2ncnnc2C[C@@H]1[C@H](CO)C[C@@H](C)[C@@H]1CS1,0.046
CC[Si](C)(C)[C@@H]1Oc2ncnnc2C[C@@H]1[C@@H](CO)C[C@H](C)[C@H]1CS1,0.075

C7H11NO2 (±0.009 eV)

isomer,relative enthalpy (eV)
C=C[C@@H]1C(=O)N[C@H]1CCO,0.000
C=C[C@@H]1C(=O)N[C@@H]1CCO,0.010

C12H13FN2OS2 (±0.012 eV)

isomer,relative enthalpy (eV)
C=C[C@@H](O)C[C@@H](S)c1c(C)c(F)cc2nnsc12,0.000
C=C[C@@H](O)C[C@H](S)c1c(C)c(F)cc2nnsc12,0.029

C15H22N2O3S2 (±0.04 eV)

isomer,relative enthalpy (eV)
O=C(O[C@@H]1Cc2scnc2CCS1)[C@H]1CCC[C@@H](CCO)N1,0.000
CN(C)[C@H]1CC[C@H](OCSc2ccc(C(=O)O)c(S)n2)CC1,0.295
C[C@@]1(/C(=C/c2ccccc2)OCS(N)(=O)=O)CCSC[C@@H]1N,0.914
CS(=O)(=O)c1snnc1CC(=O)[C@H]1C[C@H]2CCCCC[C@H]2C1,1.269
CC[C@@]1(C(=O)Oc2ccnnc2)SC[C@@H](C)[C@]1(CCO)SC,1.500

C2H8BNO2S (±0.014 eV)

isomer,relative enthalpy (eV)
N[C@@H](S)CB(O)O,0.000
NCSCB(O)O,0.262
CS(=O)(=O)CBN,2.237